Computed heats of reaction (gas phase, 298.15 K, ±0.5 kcal/mol)

reaction: ΔH (kcal/mol) | ΔG (kcal/mol)
C=C[SiH2]OCCl + ClCl → C=C[SiH2]OC(Cl)Cl + Cl: -28.6 | -27.7
C=C[SiH2]OCCl + Cl → CC(Cl)[SiH2]OCCl: -16.5 | -5.8
C=C[SiH2]OCCl + O → OCC[SiH2]OCCl: -11.4 | 0.7
C=C[SiH2]OCCl + O → CC(O)[SiH2]OCCl: -7.7 | 3.8
C=C[SiH2]OCCl + Br → ClCO[SiH2]CCBr: -18.4 | -7.6
C=C[SiH2]OCCl + C=CC=C → ClCO[SiH2]C1CC=CCC1: -39.0 | -24.1
C=C[SiH2]OCCl + O → C=C[SiH2]OCO + Cl: -0.2 | 0.3
C=C[SiH2]OCCl + Cl → ClCC[SiH2]OCCl: -16.2 | -5.5